# Reaction enthalpies from bond strengths, computed (isolated molecules, 298.15 K, bond dissociation enthalpies in kcal/mol, ±0.6 kcal/mol)

C#CCC(=O)CCC(=O)[Si](C)(C)C + Br → C#CCBr + C[Si](C)(C)C(=O)CCC=O; broken C-C in C#CCC(=O)CCC(=O)[Si](C)(C)C 73.5, Br-H in Br 87.2; formed C-Br in C#CCBr 56.5, C-H in C[Si](C)(C)C(=O)CCC=O 90.4; ΔH 160.7 - 146.9 = 13.8 kcal/mol